Calculated enthalpies of isomers of C9H6F3N (isolated molecules, 298.15 K, machine-learned potential, ±0.6 kcal/mol):

isomer,ΔH relative to the lowest isomer listed (kcal/mol)
FC(F)(F)c1c[nH]c2ccccc12,0.0
N#C[C@H](c1ccccc1)C(F)(F)F,13.1
[C-]#[N+]Cc1ccc(C(F)(F)F)cc1,34.0
FC(F)(F)c1ccc([C@H]2C=N2)cc1,50.0
FC(F)(F)[C@H]1C=C1c1ccncc1,59.7